# Bond strengths of N#CCC#CCC(N)=O (calculated, isolated molecules, 298.15 K, machine-learned potential, ±2 kJ/mol)

bond: radicals formed | bond dissociation enthalpy (kJ/mol)
C-C: [C]#CCC#N + [CH2]C(N)=O | 516
N-H: N#CCC#CCC([NH])=O + [H] | 481
C-C: [CH2]C#N + [C]#CCC(N)=O | 479
C-C: [C]#N + [CH2]C#CCC(N)=O | 442
C-N: N#CCC#CC[C]=O + [NH2] | 425
C-H: N#CCC#C[CH]C(N)=O + [H] | 364
C-H: N#C[CH]C#CCC(N)=O + [H] | 351
C-C: [CH2]C#CCC#N + N[C]=O | 322